## Enthalpies of isomers (calculated, gas phase, 298.15 K)

### C18H20 (±0.3 kcal/mol)

| isomer | enthalpy above the lowest of these (kcal/mol) |
| --- | --- |
| c1ccc([C@H]2CCC[C@@H](c3ccccc3)C2)cc1 | 0.0 |
| c1ccc([C@H]2CCC[C@H](c3ccccc3)C2)cc1 | 2.6 |

### C14H26N4O2 (±0.3 kcal/mol)

| isomer | enthalpy above the lowest of these (kcal/mol) |
| --- | --- |
| NC[C@]1(NC(=O)[C@H]2C[C@H]2NO)CC[C@H]2CNCC[C@H]2C1 | 0.0 |
| NC[C@]1(NC(=O)[C@@H]2C[C@H]2NO)CC[C@H]2CNCC[C@@H]2C1 | 1.2 |
| NC[C@]1(NC(=O)[C@@H]2C[C@H]2NO)CC[C@H]2CNCC[C@H]2C1 | 4.5 |
| NC[C@]1(NC(=O)[C@H]2C[C@@H]2NO)CC[C@H]2CNCC[C@H]2C1 | 10.8 |

### C5H7NO2 (±0.18 kcal/mol)

| isomer | enthalpy above the lowest of these (kcal/mol) |
| --- | --- |
| C[C@H]1C(=O)N[C@@H]1C=O | 0.0 |
| C[C@H]1C(=O)N[C@H]1C=O | 0.6 |

### C5H8Cl2OS (±0.4 kcal/mol)

| isomer | enthalpy above the lowest of these (kcal/mol) |
| --- | --- |
| O[C@H]1C[C@](S)(Cl)C[C@H]1Cl | 0.0 |
| S=C(CCCl)OCCCl | 10.7 |

### C6H11NO2 (±0.19 kcal/mol)

| isomer | enthalpy above the lowest of these (kcal/mol) |
| --- | --- |
| C[C@H]1CCC[C@H]1ON=O | 0.0 |
| C[C@H]1CCC[C@@H]1ON=O | 0.1 |

### C7H12O2S (±0.5 kcal/mol)

| isomer | enthalpy above the lowest of these (kcal/mol) |
| --- | --- |
| O=C(CC1CC1)C[C@H](O)S | 0.0 |
| CS(=O)(=O)/C=C/C1CCC1 | 15.6 |
| C[S@](=O)/C=C/OCC1CC1 | 38.1 |